Electron affinities of radicals (computed, gas phase, 298.15 K, ±2 kJ/mol)

radical: anion; electron affinity (kJ/mol)
N#Cc1cccc(O[CH]C(N)=O)c1: N#Cc1cccc(O[CH-]C(N)=O)c1; 189
NS(=O)(=O)[C]1CC(B(O)O)OCO1: NS(=O)(=O)[C-]1CC(B(O)O)OCO1; 193
O=C1C[C](Cc2ccccc2)C(=O)O1: O=C1C[C-](Cc2ccccc2)C(=O)O1; 242
O=C1[CH]C(Cc2ccccc2)C(=O)O1: O=C1[CH-]C(Cc2ccccc2)C(=O)O1; 255
COC(=O)C1=CC=C(Cc2ccccc2)[N]1: COC(=O)c1ccc(Cc2ccccc2)[n-]1; 273
NS(=O)(=O)C1CC(B([O])O)OCO1: NS(=O)(=O)C1CC(B([O-])O)OCO1; 337
N#Cc1cccc(OCC([NH])=O)c1: N#Cc1cccc(OCC([NH-])=O)c1; 344
[NH]S(=O)(=O)C1CC(B(O)O)OCO1: [NH-]S(=O)(=O)C1CC(B(O)O)OCO1; 353